Conformers (calculated, gas phase, atoms numbered as in the SMILES, hydrogens last, from a machine-learned potential, ±0.004 eV):

**C#CCCN(C=O)CCl**

conformer: shape | ΔE (eV)
- 1: C2-C3-C4-N5 -62°; C3-C4-N5-C6 -85°; C4-N5-C6-O7 5°; C4-N5-C8-Cl9 75° | 0.000
- 2: C2-C3-C4-N5 -62°; C3-C4-N5-C6 108°; C4-N5-C6-O7 177°; C4-N5-C8-Cl9 -73° | 0.060
- 3: C2-C3-C4-N5 177°; C3-C4-N5-C6 89°; C4-N5-C6-O7 -6°; C4-N5-C8-Cl9 -74° | 0.062
- 4: C2-C3-C4-N5 -55°; C3-C4-N5-C6 148°; C4-N5-C6-O7 -6°; C4-N5-C8-Cl9 -65° | 0.063
- 5: C2-C3-C4-N5 178°; C3-C4-N5-C6 112°; C4-N5-C6-O7 174°; C4-N5-C8-Cl9 -72° | 0.086

**C#CCNc1cccc(C(C)C)c1**

- 1: C2-C3-N4-C5 61°; C3-N4-C5-C6 -161°; C8-C9-C10-C11 60° | 0.000
- 2: C2-C3-N4-C5 62°; C3-N4-C5-C6 21°; C8-C9-C10-C11 120° | 0.003
- 3: C2-C3-N4-C5 170°; C3-N4-C5-C6 -163°; C8-C9-C10-C11 -116° | 0.008
- 4: C2-C3-N4-C5 170°; C3-N4-C5-C6 19°; C8-C9-C10-C11 63° | 0.009
- 5: C2-C3-N4-C5 170°; C3-N4-C5-C6 -162°; C8-C9-C10-C11 61° | 0.014

**O=[N+]([O-])c1ccc(CBC2CCC2)cc1**

- 1: O1-N2-C4-C5 0°; C6-C7-C8-B9 96°; C7-C8-B9-C10 -2°; C8-B9-C10-C11 177° | 0.000
- 2: O1-N2-C4-C5 -180°; C6-C7-C8-B9 -102°; C7-C8-B9-C10 133°; C8-B9-C10-C11 9° | 0.041
- 3: O1-N2-C4-C5 180°; C6-C7-C8-B9 -75°; C7-C8-B9-C10 -126°; C8-B9-C10-C11 -179° | 0.042
- 4: O1-N2-C4-C5 -180°; C6-C7-C8-B9 105°; C7-C8-B9-C10 -89°; C8-B9-C10-C11 98° | 0.046
- 5: O1-N2-C4-C5 1°; C6-C7-C8-B9 81°; C7-C8-B9-C10 178°; C8-B9-C10-C11 -157° | 0.059